Conformers, calculated (isolated molecules, atoms numbered as in the SMILES, hydrogens last, machine-learned potential, ±0.004 eV)

**CC(=O)CNS(=O)(=O)CNC(C)=O**

conformer	shape	relative energy (eV)
1	C1-C2-C4-N5 -174°; C2-C4-N5-S6 138°; C4-N5-S6-O7 -175°; N5-S6-C9-N10 -53°; S6-C9-N10-C11 99°	0.000
2	C1-C2-C4-N5 176°; C2-C4-N5-S6 -100°; C4-N5-S6-O7 -48°; N5-S6-C9-N10 -121°; S6-C9-N10-C11 79°	0.123
3	C1-C2-C4-N5 35°; C2-C4-N5-S6 -125°; C4-N5-S6-O7 45°; N5-S6-C9-N10 -67°; S6-C9-N10-C11 93°	0.235
4	C1-C2-C4-N5 -174°; C2-C4-N5-S6 -150°; C4-N5-S6-O7 11°; N5-S6-C9-N10 45°; S6-C9-N10-C11 78°	0.277

**COc1ccc(CN(C)/C=C\Br)cc1**

conformer	shape	relative energy (eV)
1	C1-O2-C3-C4 -2°; C5-C6-C7-N8 -135°; C6-C7-N8-C9 72°; C7-N8-C10-C11 57°	0.000
2	C1-O2-C3-C4 0°; C5-C6-C7-N8 -71°; C6-C7-N8-C9 -62°; C7-N8-C10-C11 21°	0.001
3	C1-O2-C3-C4 -180°; C5-C6-C7-N8 136°; C6-C7-N8-C9 -73°; C7-N8-C10-C11 -59°	0.002
4	C1-O2-C3-C4 -179°; C5-C6-C7-N8 -141°; C6-C7-N8-C9 64°; C7-N8-C10-C11 155°	0.002
5	C1-O2-C3-C4 1°; C5-C6-C7-N8 131°; C6-C7-N8-C9 -62°; C7-N8-C10-C11 -155°	0.003

**C#CNS(=O)(=O)c1nc2c(OC(C)(C)C)cnnc2o1**

conformer	shape	relative energy (eV)
1	C2-N3-S4-O5 -49°; N3-S4-C7-N8 -128°; C9-C10-O11-C12 1°; C10-O11-C12-C13 179°	0.000
2	C2-N3-S4-O5 -45°; N3-S4-C7-N8 17°; C9-C10-O11-C12 -7°; C10-O11-C12-C13 -175°	0.014
3	C2-N3-S4-O5 180°; N3-S4-C7-N8 19°; C9-C10-O11-C12 -91°; C10-O11-C12-C13 -67°	0.083
4	C2-N3-S4-O5 -175°; N3-S4-C7-N8 126°; C9-C10-O11-C12 89°; C10-O11-C12-C13 -56°	0.097
5	C2-N3-S4-O5 -180°; N3-S4-C7-N8 -29°; C9-C10-O11-C12 -90°; C10-O11-C12-C13 -63°	0.099

**CCOC(=O)c1cc(N)cc2nnc(OC)nc12**

conformer	shape	relative energy (eV)
1	C1-C2-O3-C4 -180°; C2-O3-C4-O5 -2°; O3-C4-C6-C7 146°; C7-C8-N9-H25 -27°; N13-C14-O15-C16 -179°	0.000
2	C1-C2-O3-C4 -83°; C2-O3-C4-O5 -5°; O3-C4-C6-C7 141°; C7-C8-N9-H25 -161°; N13-C14-O15-C16 -179°	0.004
3	C1-C2-O3-C4 -84°; C2-O3-C4-O5 2°; O3-C4-C6-C7 -146°; C7-C8-N9-H25 -29°; N13-C14-O15-C16 179°	0.009
4	C1-C2-O3-C4 -179°; C2-O3-C4-O5 -1°; O3-C4-C6-C7 -35°; C7-C8-N9-H25 162°; N13-C14-O15-C16 -179°	0.025
5	C1-C2-O3-C4 177°; C2-O3-C4-O5 4°; O3-C4-C6-C7 -141°; C7-C8-N9-H25 -28°; N13-C14-O15-C16 0°	0.050